Electron affinities of radicals, calculated (isolated molecules, 298.15 K, ±0.02 eV):

| radical | anion | electron affinity (eV) |
| --- | --- | --- |
| O=CC=NOC(=O)[CH]Oc1ccccc1 | O=CC=NOC(=O)[CH-]Oc1ccccc1 | 2.393 |
| [CH2]C(=O)Nc1nc(C(F)(F)F)cs1 | [CH2-]C(=O)Nc1nc(C(F)(F)F)cs1 | 2.573 |
| [NH]C(=O)C=C=CCF | [NH-]C(=O)C=C=CCF | 3.062 |
| CC(=O)[N]c1nc(C(F)(F)F)cs1 | CC(=O)[N-]c1nc(C(F)(F)F)cs1 | 3.519 |